## Bonds broken and formed, computed (isolated molecules, 298.15 K, bond dissociation enthalpies in kcal/mol, ±0.4 kcal/mol)

O=[N+]([O-])C=CCBr + [H][H] (hydrogen) → C=C[N+](=O)[O-] + CBr (bromomethane)
Broken: C-C in O=[N+]([O-])C=CCBr 102.3, H-H in [H][H] (hydrogen) 104.1
Formed: C-H in C=C[N+](=O)[O-] 113.9, C-H in CBr (bromomethane) 100.6
ΔH = 206.4 - 214.5 = -8.1 kcal/mol

COOC=CCCl + Cl (hydrogen chloride) → COOC=CC(Cl)Cl + [H][H] (hydrogen)
Broken: C-H in COOC=CCCl 84.7, Cl-H in Cl (hydrogen chloride) 103.0
Formed: C-Cl in COOC=CC(Cl)Cl 65.8, H-H in [H][H] (hydrogen) 104.1
ΔH = 187.7 - 169.9 = 17.8 kcal/mol

N#Cc1coc(CO)n1 + O (water) → N#Cc1coc(C(O)O)n1 + [H][H] (hydrogen)
Broken: C-H in N#Cc1coc(CO)n1 81.5, O-H in O (water) 118.6
Formed: C-O in N#Cc1coc(C(O)O)n1 82.9, H-H in [H][H] (hydrogen) 104.1
ΔH = 200.1 - 187.0 = 13.1 kcal/mol

CNC(=O)C(C)N + [H][H] (hydrogen) → CN (methylamine) + CC(N)C=O
Broken: N-C in CNC(=O)C(C)N 97.8, H-H in [H][H] (hydrogen) 104.1
Formed: N-H in CN (methylamine) 99.5, C-H in CC(N)C=O 88.7
ΔH = 201.9 - 188.2 = 13.7 kcal/mol

CCCSC + Br (hydrogen bromide) → CSCC(C)Br + [H][H] (hydrogen)
Broken: C-H in CCCSC 97.2, Br-H in Br (hydrogen bromide) 87.2
Formed: C-Br in CSCC(C)Br 70.0, H-H in [H][H] (hydrogen) 104.1
ΔH = 184.4 - 174.1 = 10.3 kcal/mol